Heats of reaction (computed, isolated molecules, 298.15 K, from a machine-learned potential, ±0.6 kcal/mol)

reaction                                                                            heat of reaction (kcal/mol)  ΔG (kcal/mol)
CSCNC(=O)CCN + OO (hydrogen peroxide) = CS(=O)CNC(=O)CCN + O (water)                -53.0                        -51.1
CC(=O)c1nc(F)co1 + ClCl (chlorine) = CC(=O)c1nc(F)c(Cl)o1 + Cl (hydrogen chloride)  -23.7                        -23.3
CC1NCCCCN1 + ClCl (chlorine) = CC1(Cl)NCCCCN1 + Cl (hydrogen chloride)              -39.2                        -38.4
CC(C)c1ccc(S)s1 + C (methane) = CC (ethane) + CCc1ccc(S)s1                          4.3                          3.1
NC(=O)CSCC(=O)O + OO (hydrogen peroxide) = NC(=O)CS(=O)CC(=O)O + O (water)          -50.5                        -49.6
CC(=O)C1(NN)CC1 + [H][H] (hydrogen) = CC(O)C1(NN)CC1                                -11.7                        -2.6
CC(C)C1COO1 + ClCl (chlorine) = CC(CCl)C1COO1 + Cl (hydrogen chloride)              -28.3                        -27.5
CCNCSC + C (methane) = CC (ethane) + CNCSC                                          4.5                          3.8
[C-]#[N+]CC(C)=O + C#N (hydrogen cyanide) = [C-]#[N+]CC(C)(O)C#N                    -11.1                        0.5
O=C(Cl)C1CO1 + O (water) = O=C(Cl)C(O)CO                                            -25.4                        -14.5
C#CC(C)(C)CC + ClCl (chlorine) = C#CC(C)(CC)CCl + Cl (hydrogen chloride)            -28.6                        -27.9
OB(O)OC[SiH3] + ClCl (chlorine) = OB(O)OC([SiH3])Cl + Cl (hydrogen chloride)        -30.7                        -30.1